Calculated proton affinities of FCc1cc[nH]n1 (isolated molecules, 298.15 K, ±0.4 kcal/mol)

ion formed: atom, proton affinity (kcal/mol)
FCc1cc[nH][nH+]1: N, 214.1